## Computed isomers (isolated molecules, 298.15 K)

### C11H12OS (±0.01 eV)

| isomer | enthalpy above the lowest of these (eV) |
| --- | --- |
| CSC/C=C/c1cccc(C=O)c1 | 0.000 |
| CSC/C=C\c1cccc(C=O)c1 | 0.092 |

### C5H7BN2O3 (±0.009 eV)

| isomer | enthalpy above the lowest of these (eV) |
| --- | --- |
| N#CC/C=N/C(=O)CB(O)O | 0.000 |
| N#CC/C=N\C(=O)CB(O)O | 0.060 |

### C7H15N (±0.008 eV)

| isomer | enthalpy above the lowest of these (eV) |
| --- | --- |
| C[C@@H]1CC[C@@H](N)CC1 | 0.000 |
| C[C@@H]1CC[C@H](N)CC1 | 0.077 |

### C12H18FN (±0.01 eV)

| isomer | enthalpy above the lowest of these (eV) |
| --- | --- |
| CC(C)c1ccc([C@H](C)[C@@H](C)F)cn1 | 0.000 |
| CC(C)c1ccc([C@H](C)[C@H](C)F)cn1 | 0.001 |

### C9H17NO (±0.02 eV)

| isomer | enthalpy above the lowest of these (eV) |
| --- | --- |
| CC[C@H]1CCCC[C@@H]1C(N)=O | 0.000 |
| CC(=O)[C@H]1CCCC[C@@H]1CN | 0.723 |
| CN(C)[C@H]1CCCC[C@@H]1C=O | 1.597 |
| CC(=O)C[C@H]1N[C@@H]1C(C)(C)C | 1.798 |
| C=C[C@H](CCO)C[C@H](N)C=C | 2.446 |
| C=C[C@H](O)C[C@@H](C=C)N(C)C | 2.796 |
| C=C[C@H](CN)C[C@H](C=C)OC | 2.851 |
| C=C[C@H](COC)C[C@H](N)C=C | 2.865 |

### C7H14O2Si (±0.009 eV)

| isomer | enthalpy above the lowest of these (eV) |
| --- | --- |
| C[Si](C)(C)/C=C/C(=O)CO | 0.000 |
| C[Si](C)(C)/C=C\C(=O)CO | 0.035 |

### C4H9ClOS (±0.014 eV)

| isomer | enthalpy above the lowest of these (eV) |
| --- | --- |
| CSC[C@H](O)CCl | 0.000 |
| CS[C@H](O)CCCl | 0.005 |

### C7H13NO3 (±0.02 eV)

| isomer | enthalpy above the lowest of these (eV) |
| --- | --- |
| CC(C)CNC(=O)CC(=O)O | 0.000 |
| CC[C@H](C)OC(=O)CC(N)=O | 0.065 |
| CC(=O)NC[C@H](C)OC(C)=O | 0.198 |
| CC(=O)NCC(=O)OC(C)C | 0.236 |
| CC(C)CC(=O)OCC(N)=O | 0.258 |
| CCCC(=O)OCNC(C)=O | 0.280 |
| CCCOC(=O)CNC(C)=O | 0.411 |
| CC(C)CC(=O)OC(=O)CN | 0.721 |
| CC(=O)CC(=O)O[C@H](C)CN | 0.893 |
| CC(=O)CC(=O)OCN(C)C | 1.379 |
| CC(=O)COC(=O)CN(C)C | 1.660 |
| C[C@H](CN)OC(=O)C[C@@H]1CO1 | 2.162 |